Reaction energies, computed (isolated molecules, 298.15 K, ±3 kJ/mol)

reaction: heat of reaction (kJ/mol) | Gibbs energy of reaction (kJ/mol)
- CC(=O)Oc1cncc(CO)c1 + ClCl = CC(=O)Oc1cncc(C(O)Cl)c1 + Cl: -134 | -129
- CC(=O)Oc1cncc(CO)c1 + ClCl = O=C(CCl)Oc1cncc(CO)c1 + Cl: -92 | -88
- ON=C(CCF)c1ccco1 + O[N+](=O)[O-] = O=[N+]([O-])c1ccc(C(CCF)=NO)o1 + O: -103 | -96
- ON=C(CCF)c1ccco1 + C = CC(=NO)c1ccco1 + CCF: 5 | -4